**Calculated bonds broken and formed (isolated molecules, 298.15 K, bond dissociation enthalpies in kJ/mol, ±2 kJ/mol)**

CCCC(=O)C=CCF + water (O) → CCCC(=O)C=CO + fluoromethane (CF): ΔH 2 kJ/mol
  broken: C-C in CCCC(=O)C=CCF 428, O-H in water (O) 496
  formed: C-O in CCCC(=O)C=CO 499, C-H in fluoromethane (CF) 423

O=C(O)CNC(=O)NCO + bromine (BrBr) → O=C(O)CNC(=O)NBr + OCBr: ΔH 79 kJ/mol
  broken: N-C in O=C(O)CNC(=O)NCO 394, Br-Br in bromine (BrBr) 192
  formed: N-Br in O=C(O)CNC(=O)NBr 220, C-Br in OCBr 287

NC(C=O)C(=O)O + bromine (BrBr) → hydrogen bromide (Br) + O=CC(NBr)C(=O)O: ΔH 57 kJ/mol
  broken: H-N in NC(C=O)C(=O)O 433, Br-Br in bromine (BrBr) 192
  formed: H-Br in hydrogen bromide (Br) 365, N-Br in O=CC(NBr)C(=O)O 203

C#CCC(=O)c1cccc(Cl)c1 + hydrogen peroxide (OO) → carboxymethylacetylene (C#CCC(=O)O) + Oc1cccc(Cl)c1: ΔH -300 kJ/mol
  broken: C-C in C#CCC(=O)c1cccc(Cl)c1 412, O-O in hydrogen peroxide (OO) 210
  formed: C-O in carboxymethylacetylene (C#CCC(=O)O) 456, C-O in Oc1cccc(Cl)c1 466